Conformers, calculated (gas phase, atoms numbered as in the SMILES, hydrogens last, machine-learned potential, ±0.4 kJ/mol):

CC(=O)c1cccc(C(=O)OCC#N)c1:

conformer  shape                                                                             energy above the lowest (kJ/mol)
1          C1-C2-C4-C5 -180°; C7-C8-C9-O10 -180°; C8-C9-O11-C12 -180°; C9-O11-C12-C13 -180°  0.0
2          C1-C2-C4-C5 180°; C7-C8-C9-O10 1°; C8-C9-O11-C12 -180°; C9-O11-C12-C13 180°       0.1
3          C1-C2-C4-C5 -178°; C7-C8-C9-O10 177°; C8-C9-O11-C12 179°; C9-O11-C12-C13 -79°     0.5
4          C1-C2-C4-C5 3°; C7-C8-C9-O10 0°; C8-C9-O11-C12 179°; C9-O11-C12-C13 -78°          2.1
5          C1-C2-C4-C5 1°; C7-C8-C9-O10 179°; C8-C9-O11-C12 180°; C9-O11-C12-C13 180°        3.3

FC(F)(F)[C@@H](c1ccccc1)[C@@H]1CO1:

conformer  shape                                                  energy above the lowest (kJ/mol)
1          F1-C2-C5-C6 -64°; C2-C5-C6-C7 72°; C2-C5-C12-C13 153°  0.0
2          F1-C2-C5-C6 170°; C2-C5-C6-C7 73°; C2-C5-C12-C13 9°    6.1

C=C(/C=C/C(C)(C)C)c1ccc(C(F)(F)F)cc1:

conformer  shape                                                                       energy above the lowest (kJ/mol)
1          C1-C2-C3-C4 -170°; C3-C4-C5-C6 0°; C1-C2-C9-C10 54°; C11-C12-C13-F14 123°   0.0
2          C1-C2-C3-C4 179°; C3-C4-C5-C6 0°; C1-C2-C9-C10 92°; C11-C12-C13-F14 89°     2.3
3          C1-C2-C3-C4 -180°; C3-C4-C5-C6 -1°; C1-C2-C9-C10 89°; C11-C12-C13-F14 156°  2.3
4          C1-C2-C3-C4 41°; C3-C4-C5-C6 -119°; C1-C2-C9-C10 34°; C11-C12-C13-F14 109°  5.8
5          C1-C2-C3-C4 39°; C3-C4-C5-C6 -119°; C1-C2-C9-C10 -42°; C11-C12-C13-F14 27°  11.5